Isomers, calculated (isolated molecules, 298.15 K):

C11H17N5O2S (±0.8 kcal/mol)

isomer: enthalpy above the lowest of these (kcal/mol)
CCCN(CS)/C(=N/O)c1cncnc1NC(C)=O: 10.0
O=C(Nc1nnsn1)[C@H]1C[C@@H]2OCCCC[C@@H]2CN1: 0.0

C4H6F2S (±0.3 kcal/mol)

FCCC(=S)CF: 7.9
CS/C=C/C(F)F: 1.6
FC(F)/C=C/CS: 0.0

C6H7NO3S (±0.5 kcal/mol)

C#C[C@](O)(C#N)CS(C)(=O)=O: 1.8
C#CC[C@](O)(C#N)S(C)(=O)=O: 0.0

C13H20N2 (±0.2 kcal/mol)

C#C[C@H]1C[C@H]2CC[C@H]3NCCC[C@@H]3[C@@H]2N1: 8.2
C#C[C@H]1C[C@@H]2CC[C@H]3NCCC[C@H]3[C@H]2N1: 4.8
C#C[C@H]1C[C@H]2CC[C@@H]3NCCC[C@H]3[C@@H]2N1: 0.1
C#C[C@H]1C[C@@H]2CC[C@H]3NCCC[C@@H]3[C@@H]2N1: 0.0

C14H23NO3S (±0.3 kcal/mol)

NS(=O)(=O)[C@H]1CCCCC[C@@H]1C#C[C@H]1CCCCO1: 1.6
NS(=O)(=O)[C@H]1CCCCC[C@H]1C#C[C@@H]1CCCCO1: 1.4
NS(=O)(=O)[C@H]1CCCCC[C@H]1C#C[C@H]1CCCCO1: 1.2
NS(=O)(=O)[C@H]1CCCCC[C@@H]1C#C[C@@H]1CCCCO1: 0.0

C6H11NO2S (±0.2 kcal/mol)

CC[C@H]1NC(=O)[C@H]1[S@@](C)=O: 2.4
CC[C@H]1NC(=O)[C@H]1[S@](C)=O: 1.1
CC[C@H]1NC(=O)[C@@H]1[S@](C)=O: 0.6
CC[C@H]1NC(=O)[C@@H]1[S@@](C)=O: 0.0

C9H15N (±0.2 kcal/mol)

C1C[C@H]2C[C@@H]3CCN[C@@]23C1: 84.4
C1C[C@H]2C[C@H]3CCN[C@]23C1: 26.4
C1C[C@H]2C[C@H]3CCN[C@@]23C1: 22.7
C1C[C@H]2C[C@@H]3CCN[C@]23C1: 0.0

C9H7BrN8O2S (±0.3 kcal/mol)

S/C(=N/O[C@H](Br)Nc1nnon1)c1ncnc2cc[nH]c12: 8.7
S/C(=N\O[C@H](Br)Nc1nnon1)c1ncnc2cc[nH]c12: 0.0